Geometry and vibrations of N#C[C@H](C[C@H]1CO1)C1CCC1, C9H13NO (computed, gas phase, Å, at the energy minimum):

Frequencies (harmonic, cm-1): 57, 68, 95, 109, 118, 166, 206, 277, 339, 373, 400, 457, 494, 636, 673, 759, 794, 807, 838, 896, 912, 935, 938, 960, 970, 1002, 1032, 1080, 1101, 1115, 1137, 1164, 1171, 1192, 1205, 1227, 1259, 1263, 1270, 1272, 1286, 1293, 1297, 1330, 1362, 1406, 1462, 1475, 1484, 1492, 1518, 1536, 2286, 3038, 3044, 3050, 3054, 3074, 3087, 3100, 3113, 3123, 3128, 3134, 3139, 3210
Zero-point energy: 5.597 eV
Entropy at 298.15 K (vibrations below 60 cm^-1 counted as 60): 435.6 J/(mol K)
Rotational constants (GHz): 1.376, 0.891, 0.615

24
C9H13NO
N -3.0103 -0.9823 -1.3151
C -2.2070 -0.3978 -0.7223
C -1.1593 0.3324 0.0030
C -0.4854 1.3571 -0.9222
C 0.2406 0.7256 -2.0735
C 1.4084 1.3676 -2.6705
O 1.5624 0.2471 -1.7947
C -0.1704 -0.6479 0.6201
C -0.6536 -1.5730 1.7565
C 0.7209 -1.3653 2.4312
C 0.8915 -0.0829 1.5862
H -1.6545 0.8745 0.8133
H 0.2296 1.9331 -0.3334
H -1.2388 2.0462 -1.3078
H -0.3418 0.0540 -2.6965
H 1.6564 1.1746 -3.7054
H 1.7524 2.3111 -2.2649
H 0.3143 -1.2303 -0.1633
H -1.4489 -1.0956 2.3309
H -0.9590 -2.5830 1.4964
H 1.4294 -2.1322 2.1244
H 0.7460 -1.2682 3.5135
H 1.8714 0.1459 1.1758
H 0.5058 0.7893 2.1183